**Reaction enthalpies from bond strengths, calculated (gas phase, 298.15 K, bond dissociation enthalpies in kJ/mol, ±1.9 kJ/mol)**

C#Cc1ncon1 + hydrogen bromide, Br → bromoacetylene, C#CBr + c1ncon1
Broken: C-C in C#Cc1ncon1 597, Br-H in hydrogen bromide, Br 365
Formed: C-Br in bromoacetylene, C#CBr 399, C-H in c1ncon1 499
ΔH = 962 - 898 = 64 kJ/mol

C#Cc1nnc(O)s1 + methane, C → propyne, C#CC + Oc1nncs1
Broken: C-C in C#Cc1nnc(O)s1 577, C-H in methane, C 438
Formed: C-C in propyne, C#CC 528, C-H in Oc1nncs1 474
ΔH = 1015 - 1002 = 13 kJ/mol

C#Cc1nncs1 + water, O → C#Cc1nnc(O)s1 + hydrogen, [H][H]
Broken: C-H in C#Cc1nncs1 475, O-H in water, O 496
Formed: C-O in C#Cc1nnc(O)s1 478, H-H in hydrogen, [H][H] 435
ΔH = 971 - 913 = 58 kJ/mol